Conformers (computed, gas phase, atoms numbered as in the SMILES, hydrogens last, from a machine-learned potential, ±0.004 eV)

O=C(O)[C@H](Cl)NO:

conformer: shape | relative energy (eV)
- 1: O1-C2-O3-H8 -2°; O1-C2-C4-Cl5 91°; C2-C4-N6-O7 175°; C4-N6-O7-H11 125° | 0.000
- 2: O1-C2-O3-H8 -2°; O1-C2-C4-Cl5 111°; C2-C4-N6-O7 68°; C4-N6-O7-H11 -86°; hydrogen bond O7-H···O1 2.20 Å | 0.021
- 3: O1-C2-O3-H8 0°; O1-C2-C4-Cl5 137°; C2-C4-N6-O7 -152°; C4-N6-O7-H11 -114° | 0.103
- 4: O1-C2-O3-H8 -1°; O1-C2-C4-Cl5 115°; C2-C4-N6-O7 -72°; C4-N6-O7-H11 104° | 0.103
- 5: O1-C2-O3-H8 -1°; O1-C2-C4-Cl5 -18°; C2-C4-N6-O7 60°; C4-N6-O7-H11 -119° | 0.113

CC#CC[SiH2]C(=O)OC:

- 1: C3-C4-Si5-C6 180°; C4-Si5-C6-O7 0°; Si5-C6-O8-C9 180° | 0.000
- 2: C3-C4-Si5-C6 63°; C4-Si5-C6-O7 48°; Si5-C6-O8-C9 180° | 0.008
- 3: C3-C4-Si5-C6 60°; C4-Si5-C6-O7 -140°; Si5-C6-O8-C9 180° | 0.014
- 4: C3-C4-Si5-C6 -180°; C4-Si5-C6-O7 179°; Si5-C6-O8-C9 -180° | 0.018

C=Cc1cccc(CC(N)=O)c1:

- 1: C1-C2-C3-C4 170°; C6-C7-C8-C9 -85°; C7-C8-C9-N10 -13°; C8-C9-N10-H21 8° | 0.000
- 2: C1-C2-C3-C4 -169°; C6-C7-C8-C9 -91°; C7-C8-C9-N10 5°; C8-C9-N10-H21 -5° | 0.001
- 3: C1-C2-C3-C4 7°; C6-C7-C8-C9 91°; C7-C8-C9-N10 -12°; C8-C9-N10-H21 178° | 0.001
- 4: C1-C2-C3-C4 -11°; C6-C7-C8-C9 94°; C7-C8-C9-N10 -12°; C8-C9-N10-H21 7° | 0.001
- 5: C1-C2-C3-C4 12°; C6-C7-C8-C9 -86°; C7-C8-C9-N10 -12°; C8-C9-N10-H21 8° | 0.002

CC(=O)O[C@H](CC(F)(F)F)[Si](C)(C)C:

- 1: C1-C2-O4-C5 179°; C2-O4-C5-C6 -78°; O4-C5-C6-C7 -69°; C5-C6-C7-F8 174°; O4-C5-Si11-C12 173° | 0.000
- 2: C1-C2-O4-C5 179°; C2-O4-C5-C6 -80°; O4-C5-C6-C7 -71°; C5-C6-C7-F8 174°; O4-C5-Si11-C12 -68° | 0.005
- 3: C1-C2-O4-C5 179°; C2-O4-C5-C6 69°; O4-C5-C6-C7 150°; C5-C6-C7-F8 -59°; O4-C5-Si11-C12 -130° | 0.007
- 4: C1-C2-O4-C5 -173°; C2-O4-C5-C6 101°; O4-C5-C6-C7 -65°; C5-C6-C7-F8 62°; O4-C5-Si11-C12 -152° | 0.146